# Bond dissociation enthalpy by substituent (computed, gas phase, 298.15 K, from a machine-learned potential, ±0.02 eV)

| substituent | molecule | product | bond dissociation enthalpy (eV) |
| --- | --- | --- | --- |
| vinyl | C=CCC#CCNC(C)=O | [C]#CCC=C + [CH2]NC(C)=O | 5.046 |
| benzyl | CC(=O)NCC#CCCc1ccccc1 | [CH2]NC(C)=O + [C]#CCCc1ccccc1 | 5.116 |
| nitro | CC(=O)NCC#CC[N+](=O)[O-] | [CH2]NC(C)=O + [C]#CC[N+](=O)[O-] | 5.138 |
| acetyl | CC(=O)CC#CCNC(C)=O | [C]#CCC(C)=O + [CH2]NC(C)=O | 5.058 |
| tert-butyl | CC(=O)NCC#CCC(C)(C)C | [CH2]NC(C)=O + [C]#CCC(C)(C)C | 5.038 |
| amino | CC(=O)NCC#CCN | [CH2]NC(C)=O + [C]#CCN | 5.016 |
| acetamido | CC(=O)NCC#CCNC(C)=O | [CH2]NC(C)=O + [C]#CCNC(C)=O | 5.065 |
| methylsulfonyl | CC(=O)NCC#CCS(C)(=O)=O | [CH2]NC(C)=O + [C]#CCS(C)(=O)=O | 5.212 |

| substituent | molecule | product | bond dissociation enthalpy (eV) |
| --- | --- | --- | --- |
| methoxycarbonyl | COC(=O)COC(=O)CS | COC(=O)[CH]OC(=O)CS + [H] | 4.057 |
| ethyl | CCCOC(=O)CS | CC[CH]OC(=O)CS + [H] | 4.276 |
| aminomethyl | NCCOC(=O)CS | NC[CH]OC(=O)CS + [H] | 4.288 |
| H | COC(=O)CS | [CH2]OC(=O)CS + [H] | 4.319 |
| trifluoromethyl | O=C(CS)OCC(F)(F)F | O=C(CS)O[CH]C(F)(F)F + [H] | 4.340 |
| tert-butyl | CC(C)(C)COC(=O)CS | CC(C)(C)[CH]OC(=O)CS + [H] | 4.306 |
| isopropyl | CC(C)COC(=O)CS | CC(C)[CH]OC(=O)CS + [H] | 4.285 |
| formyl | O=CCOC(=O)CS | O=C[CH]OC(=O)CS + [H] | 3.869 |

| substituent | molecule | product | bond dissociation enthalpy (eV) |
| --- | --- | --- | --- |
| 4-pyridyl | N#CC(N)(CCO)Cc1ccncc1 | N#CC(N)([CH]c1ccncc1)CCO + [H] | 3.986 |
| isopropenyl | C=C(C)CC(N)(C#N)CCO | C=C(C)[CH]C(N)(C#N)CCO + [H] | 3.875 |
| H | CC(N)(C#N)CCO | [CH2]C(N)(C#N)CCO + [H] | 4.482 |
| tert-butyl | CC(C)(C)CC(N)(C#N)CCO | CC(C)(C)[CH]C(N)(C#N)CCO + [H] | 4.302 |
| 2-oxopropyl | CC(=O)CCC(N)(C#N)CCO | CC(=O)C[CH]C(N)(C#N)CCO + [H] | 4.300 |
| cyclopropyl | N#CC(N)(CCO)CC1CC1 | N#CC(N)([CH]C1CC1)CCO + [H] | 4.216 |